**Bond strengths, calculated (gas phase, 298.15 K, some bonds left out, ±0.02 eV)**

**CC(C)C1CCN(C)C1**

bond	radicals formed	bond dissociation enthalpy (eV)
C-N	CC(C)C1CC[N]C1 + [CH3]	3.354
C-C	C[CH]C + CN1C[CH]CC1	3.711
C-C	[CH3] + C[CH]C1CCN(C)C1	3.837
C-H	CC(C)C1C[CH]N(C)C1 + [H]	3.929
C-H	CC(C)C1[CH]N(C)CC1 + [H]	3.936
C-H	[CH2]N1CCC(C(C)C)C1 + [H]	3.993
C-H	CC(C)[C]1CCN(C)C1 + [H]	4.184
C-H	C[C](C)C1CCN(C)C1 + [H]	4.218
C-H	CC(C)C1[CH]CN(C)C1 + [H]	4.245
C-H	[CH2]C(C)C1CCN(C)C1 + [H]	4.410

**NNC1NCCCN1**

bond	radicals formed	bond dissociation enthalpy (eV)
C-N	[NH]N + [CH]1NCCCN1	2.873
N-N	[NH2] + [NH]C1NCCCN1	2.955
N-H	N[N]C1NCCCN1 + [H]	3.505
N-H	[NH]NC1NCCCN1 + [H]	3.629
C-H	NN[C]1NCCCN1 + [H]	3.975
C-H	NNC1N[CH]CCN1 + [H]	3.995
N-H	NNC1[N]CCCN1 + [H]	4.220
C-H	NNC1NC[CH]CN1 + [H]	4.369

**Oc1nccc(-c2ccccc2)n1**

bond	radicals formed	bond dissociation enthalpy (eV)
O-H	[O]c1nccc(-c2ccccc2)n1 + [H]	4.497
C-H	Oc1n[c]cc(-c2ccccc2)n1 + [H]	4.667
C-H	Oc1nccc(-c2[c]cccc2)n1 + [H]	4.837
C-H	Oc1nccc(-c2c[c]ccc2)n1 + [H]	4.895
C-H	Oc1nccc(-c2cc[c]cc2)n1 + [H]	4.896
C-H	Oc1nc[c]c(-c2ccccc2)n1 + [H]	4.965
C-C	Oc1n[c]ccn1 + [c]1ccccc1	4.976
C-O	[OH] + [c]1nccc(-c2ccccc2)n1	5.111

**C1CC(C2=NOCC2)C1**

bond	radicals formed	bond dissociation enthalpy (eV)
C-H	[CH]1CON=C1C1CCC1 + [H]	3.625
C-H	C1C[C](C2=NOCC2)C1 + [H]	3.699
C-H	[CH]1CC(C2CCC2)=NO1 + [H]	4.029
C-H	[CH]1CC(C2=NOCC2)C1 + [H]	4.348
C-H	[CH]1CCC1C1=NOCC1 + [H]	4.362
C-C	[CH]1CCC1 + [C]1=NOCC1	4.637

**CC(=O)CC(O)N(C)C**

bond	radicals formed	bond dissociation enthalpy (eV)
C-N	C[N]C(O)CC(C)=O + [CH3]	3.441
C-N	CC(=O)C[CH]O + C[N]C	3.446
C-C	[CH2]C(C)=O + CN(C)[CH]O	3.520
C-C	C[C]=O + [CH2]C(O)N(C)C	3.720
C-C	[CH3] + CN(C)C(O)C[C]=O	3.730
C-H	CC(=O)C[C](O)N(C)C + [H]	4.017
C-O	CC(=O)C[CH]N(C)C + [OH]	4.027
C-H	[CH2]N(C)C(O)CC(C)=O + [H]	4.057
C-H	CC(=O)[CH]C(O)N(C)C + [H]	4.066
C-H	[CH2]C(=O)CC(O)N(C)C + [H]	4.240
O-H	CC(=O)CC([O])N(C)C + [H]	4.714

**O=C(O)CC=CCOO**

bond	radicals formed	bond dissociation enthalpy (eV)
O-O	[O]CC=CCC(=O)O + [OH]	2.018
C-O	[CH2]C=CCC(=O)O + [O]O	2.479
C-C	O=[C]O + [CH2]C=CCOO	3.444
C-H	O=C(O)[CH]C=CCOO + [H]	3.627
O-H	[O]OCC=CCC(=O)O + [H]	3.807
C-C	[CH2]C(=O)O + [CH]=CCOO	4.303
C-H	O=C(O)CC=[C]COO + [H]	4.707
C-H	O=C(O)C[C]=CCOO + [H]	4.717
C-O	O=[C]CC=CCOO + [OH]	4.795
O-H	[O]C(=O)CC=CCOO + [H]	4.801